Isomers of C7H13N3O2SSi, computed (isolated molecules, 298.15 K, ±0.6 kcal/mol):

isomer: enthalpy above the lowest of these (kcal/mol)
C[Si](C)(C)NS(=O)(=O)c1cnccn1: 0.0
C[Si](C)(CS(C)(=O)=O)c1cncnn1: 39.9